**Bond dissociation enthalpies (calculated, isolated molecules, 298.15 K, machine-learned potential, ±0.5 kcal/mol)**

C1CC1C1CC1 (cyclopropylcyclopropane)

{"bond": "C-H", "radicals_formed": "[CH]1CC1C1CC1 + [H] (hydrogen atom)", "bond_dissociation_enthalpy_kcal_per_mol": 108.3}
{"bond": "C-C", "radicals_formed": "[CH]1CC1 + [CH]1CC1", "bond_dissociation_enthalpy_kcal_per_mol": 107.1}
{"bond": "C-H", "radicals_formed": "C1C[C]1C1CC1 + [H] (hydrogen atom)", "bond_dissociation_enthalpy_kcal_per_mol": 104.0}

O=C1CC(F)CN1F

{"bond": "C-F", "radicals_formed": "O=C1C[CH]CN1F + [F] (fluorine atom)", "bond_dissociation_enthalpy_kcal_per_mol": 111.7}
{"bond": "C-H", "radicals_formed": "O=C1C[C](F)CN1F + [H] (hydrogen atom)", "bond_dissociation_enthalpy_kcal_per_mol": 100.0}
{"bond": "C-H", "radicals_formed": "O=C1[CH]C(F)CN1F + [H] (hydrogen atom)", "bond_dissociation_enthalpy_kcal_per_mol": 97.3}
{"bond": "C-H", "radicals_formed": "O=C1CC(F)[CH]N1F + [H] (hydrogen atom)", "bond_dissociation_enthalpy_kcal_per_mol": 94.8}
{"bond": "F-N", "radicals_formed": "O=C1CC(F)C[N]1 + [F] (fluorine atom)", "bond_dissociation_enthalpy_kcal_per_mol": 69.1}

CC1CC(=O)N(Br)C1

{"bond": "C-H", "radicals_formed": "[CH2]C1CC(=O)N(Br)C1 + [H] (hydrogen atom)", "bond_dissociation_enthalpy_kcal_per_mol": 101.9}
{"bond": "C-H", "radicals_formed": "C[C]1CC(=O)N(Br)C1 + [H] (hydrogen atom)", "bond_dissociation_enthalpy_kcal_per_mol": 96.9}
{"bond": "C-H", "radicals_formed": "CC1[CH]C(=O)N(Br)C1 + [H] (hydrogen atom)", "bond_dissociation_enthalpy_kcal_per_mol": 95.5}
{"bond": "C-H", "radicals_formed": "CC1[CH]N(Br)C(=O)C1 + [H] (hydrogen atom)", "bond_dissociation_enthalpy_kcal_per_mol": 94.5}
{"bond": "C-C", "radicals_formed": "[CH3] (methyl radical) + O=C1C[CH]CN1Br", "bond_dissociation_enthalpy_kcal_per_mol": 89.0}
{"bond": "Br-N", "radicals_formed": "CC1C[N]C(=O)C1 + [Br] (bromine atom)", "bond_dissociation_enthalpy_kcal_per_mol": 54.7}